**Computed reaction energies (isolated molecules, 298.15 K, from a machine-learned potential, ±3 kJ/mol)**

reaction	reaction enthalpy (kJ/mol)
CC(C)(C)c1nccc(CN)n1 + chlorine (ClCl) -> CC(C)(CCl)c1nccc(CN)n1 + hydrogen chloride (Cl)	-122.8
OC1CCC(Br)C1 -> O=C1CCC(Br)C1 + hydrogen ([H][H])	54.2
CSc1cccc(S(=O)(=O)NCC2CC2)c1 + hydrogen ([H][H]) -> CSc1cccc(S(=O)(=O)NCC(C)C)c1	-156.7
OC1CCCC(C2CC2)C1 + chlorine (ClCl) -> OC1CCCC(C2CC2)C1Cl + hydrogen chloride (Cl)	-136.8
CC(C)(C)C(CS(C)(=O)=O)C(=O)NCS + chlorine (ClCl) -> CC(C)(CCl)C(CS(C)(=O)=O)C(=O)NCS + hydrogen chloride (Cl)	-114.1
C#CC=NCNC(C)=O + methane (C) -> C#CC=NCNC=O + ethane (CC)	38.4
CC(C)C1CCCC(C=O)C1 + hydrogen cyanide (C#N) -> CC(C)C1CCCC(C(O)C#N)C1	-58.7
CC#CN(B(O)O)C(=O)O + water (O) -> CC#CNB(O)O + O=C(O)O	5.8